**Computed conformers (gas phase, atoms numbered as in the SMILES, hydrogens last, ±0.4 kJ/mol)**

**CC/C(C[C@]1(NS(=O)(=O)c2cccc(SC)c2)CS1)=N\C1CC1**

conformer: shape | ΔE (kJ/mol)
- 1: C1-C2-C3-C4 -94°; C2-C3-C4-C5 -171°; C3-C4-C5-N6 -57°; C4-C5-N6-S7 -82°; C5-N6-S7-O8 179°; hydrogen bond N6-H···N20 2.11 Å | 0.00
- 2: C1-C2-C3-C4 -98°; C2-C3-C4-C5 -172°; C3-C4-C5-N6 -56°; C4-C5-N6-S7 -84°; C5-N6-S7-O8 -51°; hydrogen bond N6-H···N20 2.09 Å | 6.33
- 3: C1-C2-C3-C4 -28°; C2-C3-C4-C5 -174°; C3-C4-C5-N6 -55°; C4-C5-N6-S7 -76°; C5-N6-S7-O8 -48°; hydrogen bond N6-H···N20 2.11 Å | 9.93
- 4: C1-C2-C3-C4 95°; C2-C3-C4-C5 -167°; C3-C4-C5-N6 -59°; C4-C5-N6-S7 -80°; C5-N6-S7-O8 21°; hydrogen bond N6-H···N20 2.09 Å | 16.98
- 5: C1-C2-C3-C4 91°; C2-C3-C4-C5 95°; C3-C4-C5-N6 -173°; C4-C5-N6-S7 65°; C5-N6-S7-O8 -61° | 18.57

**CC[C@H](C[C@H]1N[C@H](Oc2nnno2)CN1CCO)c1ccccn1**

- 1: C1-C2-C3-C4 -178°; C2-C3-C4-C5 158°; C3-C4-C5-N6 -62°; N6-C7-O8-C9 -51°; C7-O8-C9-N10 -11°; hydrogen bond O18-H···N15 2.24 Å | 0.00
- 2: C1-C2-C3-C4 -168°; C2-C3-C4-C5 -63°; C3-C4-C5-N6 89°; N6-C7-O8-C9 173°; C7-O8-C9-N10 1°; hydrogen bond O18-H···N15 2.27 Å | 7.08
- 3: C1-C2-C3-C4 -177°; C2-C3-C4-C5 176°; C3-C4-C5-N6 -180°; N6-C7-O8-C9 73°; C7-O8-C9-N10 6° | 11.03
- 4: C1-C2-C3-C4 -165°; C2-C3-C4-C5 -88°; C3-C4-C5-N6 -77°; N6-C7-O8-C9 172°; C7-O8-C9-N10 2° | 12.73

**CC[C@H](C[C@H]1N[C@@H](Oc2nnno2)CN1CCO)c1ccccn1**

- 1: C1-C2-C3-C4 -169°; C2-C3-C4-C5 -55°; C3-C4-C5-N6 84°; N6-C7-O8-C9 -67°; C7-O8-C9-N10 -7°; hydrogen bond O18-H···N15 2.26 Å | 0.00
- 2: C1-C2-C3-C4 -74°; C2-C3-C4-C5 155°; C3-C4-C5-N6 179°; N6-C7-O8-C9 -66°; C7-O8-C9-N10 167°; hydrogen bond O18-H···N24 1.85 Å | 1.17
- 3: C1-C2-C3-C4 -175°; C2-C3-C4-C5 -176°; C3-C4-C5-N6 176°; N6-C7-O8-C9 -168°; C7-O8-C9-N10 -3°; hydrogen bond O18-H···N15 2.17 Å | 9.48
- 4: C1-C2-C3-C4 -175°; C2-C3-C4-C5 -176°; C3-C4-C5-N6 -174°; N6-C7-O8-C9 -172°; C7-O8-C9-N10 0° | 12.89
- 5: C1-C2-C3-C4 -159°; C2-C3-C4-C5 -54°; C3-C4-C5-N6 168°; N6-C7-O8-C9 -63°; C7-O8-C9-N10 170°; hydrogen bond O18-H···N15 2.21 Å | 19.66

**CC[C@H](C[C@@H]1N[C@H](Oc2nnno2)CN1CCO)c1ccccn1**

- 1: C1-C2-C3-C4 62°; C2-C3-C4-C5 175°; C3-C4-C5-N6 -56°; N6-C7-O8-C9 171°; C7-O8-C9-N10 3°; hydrogen bond O18-H···N15 2.27 Å | 0.00
- 2: C1-C2-C3-C4 59°; C2-C3-C4-C5 76°; C3-C4-C5-N6 53°; N6-C7-O8-C9 168°; C7-O8-C9-N10 2° | 4.46
- 3: C1-C2-C3-C4 -177°; C2-C3-C4-C5 164°; C3-C4-C5-N6 178°; N6-C7-O8-C9 175°; C7-O8-C9-N10 -1° | 6.19
- 4: C1-C2-C3-C4 -61°; C2-C3-C4-C5 -46°; C3-C4-C5-N6 -58°; N6-C7-O8-C9 169°; C7-O8-C9-N10 -179°; hydrogen bond N6-H···N24 2.06 Å | 18.41
- 5: C1-C2-C3-C4 -170°; C2-C3-C4-C5 -36°; C3-C4-C5-N6 -59°; N6-C7-O8-C9 168°; C7-O8-C9-N10 2°; hydrogen bond N6-H···N24 1.94 Å | 22.10

**CC[C@H](C[C@@H]1N[C@@H](Oc2nnno2)CN1CCO)c1ccccn1**

- 1: C1-C2-C3-C4 -172°; C2-C3-C4-C5 -176°; C3-C4-C5-N6 83°; N6-C7-O8-C9 -68°; C7-O8-C9-N10 177°; hydrogen bond N6-H···N24 2.09 Å; hydrogen bond O18-H···N15 2.15 Å | 0.00
- 2: C1-C2-C3-C4 -69°; C2-C3-C4-C5 130°; C3-C4-C5-N6 59°; N6-C7-O8-C9 -68°; C7-O8-C9-N10 -7°; hydrogen bond N6-H···N24 1.91 Å | 7.82
- 3: C1-C2-C3-C4 -173°; C2-C3-C4-C5 -179°; C3-C4-C5-N6 81°; N6-C7-O8-C9 -165°; C7-O8-C9-N10 -2°; hydrogen bond N6-H···N24 2.27 Å | 8.54
- 4: C1-C2-C3-C4 62°; C2-C3-C4-C5 171°; C3-C4-C5-N6 82°; N6-C7-O8-C9 -70°; C7-O8-C9-N10 -5°; hydrogen bond N6-H···N24 2.03 Å | 9.98
- 5: C1-C2-C3-C4 -173°; C2-C3-C4-C5 -172°; C3-C4-C5-N6 -57°; N6-C7-O8-C9 -59°; C7-O8-C9-N10 -2°; hydrogen bond N6-H···N10 2.27 Å | 10.24

**CC[C@H](CC[C@H](CN1C[C@H](N)C[C@H](Br)C1)B(O)O)n1nnc(F)n1**

- 1: C1-C2-C3-C4 180°; C2-C3-C4-C5 177°; C3-C4-C5-C6 171°; C4-C5-C6-C7 58°; C5-C6-C7-N8 176°; C7 on N8 equatorial; N11 on C10 equatorial; Br14 on C13 equatorial | 0.00
- 2: C1-C2-C3-C4 177°; C2-C3-C4-C5 59°; C3-C4-C5-C6 57°; C4-C5-C6-C7 -175°; C5-C6-C7-N8 -78°; C7 on N8 equatorial; N11 on C10 axial; Br14 on C13 axial | 0.93
- 3: C1-C2-C3-C4 -171°; C2-C3-C4-C5 -65°; C3-C4-C5-C6 174°; C4-C5-C6-C7 -176°; C5-C6-C7-N8 55°; C7 on N8 equatorial; N11 on C10 equatorial; Br14 on C13 equatorial | 9.16